# Electron affinities of radicals, calculated (gas phase, 298.15 K, ±2 kJ/mol)

radical	anion	electron affinity (kJ/mol)
[NH]c1ccc(C2CCC(c3ccccc3)C2)cc1	[NH-]c1ccc(C2CCC(c3ccccc3)C2)cc1	159
[CH2]C(=O)Nc1cccc2ccc(CC)cc12	[CH2-]C(=O)Nc1cccc2ccc(CC)cc12	192
COOCCCC[S]	COOCCCC[S-]	215
[CH2]C(=O)CCSCB(O)O	[CH2-]C(=O)CCSCB(O)O	249
[CH2]S(=O)(=O)c1cccc(C(N)=O)c1	[CH2-]S(=O)(=O)c1cccc(C(N)=O)c1	252
CCc1ccc2cccc([N]C(C)=O)c2c1	CCc1ccc2cccc([N-]C(C)=O)c2c1	254
CC(=O)[CH]CSCB(O)O	CC(=O)[CH-]CSCB(O)O	270
C#Cc1cccnc1C([NH])=O	C#Cc1cccnc1C([NH-])=O	287
CC(=O)CCSCB([O])O	CC(=O)CCSCB([O-])O	289
[C]#Cc1cccnc1C(N)=O	[C-]#Cc1cccnc1C(N)=O	318
CS(=O)(=O)c1cccc(C([NH])=O)c1	CS(=O)(=O)c1cccc(C([NH-])=O)c1	335